Effects of one substituent (computed, gas phase, 298.15 K, machine-learned potential, ±2 kJ/mol):

Bond dissociation enthalpy:

| substituent | molecule | product | bond dissociation enthalpy (kJ/mol) |
| --- | --- | --- | --- |
| 2-thienyl | C=C(C)CC(N)c1cccs1 | C=C(C)C[CH]c1cccs1 + [NH2] | 305 |
| cyano | C=C(C)CC(N)C#N | C=C(C)C[CH]C#N + [NH2] | 327 |
| carboxy | C=C(C)CC(N)C(=O)O | C=C(C)C[CH]C(=O)O + [NH2] | 343 |
| H | C=C(C)CCN | [CH2]CC(=C)C + [NH2] | 360 |
| cyanomethyl | C=C(C)CC(N)CC#N | C=C(C)C[CH]CC#N + [NH2] | 369 |
| acetoxy | C=C(C)CC(N)OC(C)=O | C=C(C)C[CH]OC(C)=O + [NH2] | 383 |

| substituent | molecule | product | bond dissociation enthalpy (kJ/mol) |
| --- | --- | --- | --- |
| vinyl | C=Cc1cccc2cc[nH]c12 | C=Cc1cccc2c[c][nH]c12 + [H] | 496 |
| isopropyl | CC(C)c1cccc2cc[nH]c12 | CC(C)c1cccc2c[c][nH]c12 + [H] | 496 |
| aminomethyl | NCc1cccc2cc[nH]c12 | NCc1cccc2c[c][nH]c12 + [H] | 497 |
| acetoxy | CC(=O)Oc1cccc2cc[nH]c12 | CC(=O)Oc1cccc2c[c][nH]c12 + [H] | 497 |
| acetamido | CC(=O)Nc1cccc2cc[nH]c12 | CC(=O)Nc1cccc2c[c][nH]c12 + [H] | 497 |
| amino | Nc1cccc2cc[nH]c12 | Nc1cccc2c[c][nH]c12 + [H] | 497 |
| benzyl | c1ccc(Cc2cccc3cc[nH]c23)cc1 | [c]1cc2cccc(Cc3ccccc3)c2[nH]1 + [H] | 498 |
| trifluoromethyl | FC(F)(F)c1cccc2cc[nH]c12 | FC(F)(F)c1cccc2c[c][nH]c12 + [H] | 498 |
| dimethylamino | CN(C)c1cccc2cc[nH]c12 | CN(C)c1cccc2c[c][nH]c12 + [H] | 498 |
| tert-butyl | CC(C)(C)c1cccc2cc[nH]c12 | CC(C)(C)c1cccc2c[c][nH]c12 + [H] | 498 |
| hydroxymethyl | OCc1cccc2cc[nH]c12 | OCc1cccc2c[c][nH]c12 + [H] | 498 |
| cyclopropyl | c1cc(C2CC2)c2[nH]ccc2c1 | [c]1cc2cccc(C3CC3)c2[nH]1 + [H] | 498 |
| phenyl | c1ccc(-c2cccc3cc[nH]c23)cc1 | [c]1cc2cccc(-c3ccccc3)c2[nH]1 + [H] | 498 |
| ethyl | CCc1cccc2cc[nH]c12 | CCc1cccc2c[c][nH]c12 + [H] | 498 |
| methyl | Cc1cccc2cc[nH]c12 | Cc1cccc2c[c][nH]c12 + [H] | 498 |
| H | indole, c1ccc2[nH]ccc2c1 | [c]1cc2ccccc2[nH]1 + [H] | 498 |
| carbamoyl | NC(=O)c1cccc2cc[nH]c12 | NC(=O)c1cccc2c[c][nH]c12 + [H] | 499 |
| hydroxy | Oc1cccc2cc[nH]c12 | Oc1cccc2c[c][nH]c12 + [H] | 499 |
| methylthio | CSc1cccc2cc[nH]c12 | CSc1cccc2c[c][nH]c12 + [H] | 499 |
| methoxy | COc1cccc2cc[nH]c12 | COc1cccc2c[c][nH]c12 + [H] | 499 |
| acetyl | CC(=O)c1cccc2cc[nH]c12 | CC(=O)c1cccc2c[c][nH]c12 + [H] | 499 |
| mercapto | Sc1cccc2cc[nH]c12 | Sc1cccc2c[c][nH]c12 + [H] | 499 |
| methoxycarbonyl | COC(=O)c1cccc2cc[nH]c12 | COC(=O)c1cccc2c[c][nH]c12 + [H] | 499 |
| ethynyl | C#Cc1cccc2cc[nH]c12 | C#Cc1cccc2c[c][nH]c12 + [H] | 499 |
| carboxy | O=C(O)c1cccc2cc[nH]c12 | O=C(O)c1cccc2c[c][nH]c12 + [H] | 499 |
| formyl | O=Cc1cccc2cc[nH]c12 | O=Cc1cccc2c[c][nH]c12 + [H] | 499 |
| fluoro | Fc1cccc2cc[nH]c12 | Fc1cccc2c[c][nH]c12 + [H] | 500 |
| chloro | Clc1cccc2cc[nH]c12 | Clc1cccc2c[c][nH]c12 + [H] | 500 |
| bromo | Brc1cccc2cc[nH]c12 | Brc1cccc2c[c][nH]c12 + [H] | 500 |
| methylsulfonyl | CS(=O)(=O)c1cccc2cc[nH]c12 | CS(=O)(=O)c1cccc2c[c][nH]c12 + [H] | 500 |
| cyano | N#Cc1cccc2cc[nH]c12 | N#Cc1cccc2c[c][nH]c12 + [H] | 501 |
| nitro | O=[N+]([O-])c1cccc2cc[nH]c12 | O=[N+]([O-])c1cccc2c[c][nH]c12 + [H] | 501 |

Deprotonation enthalpy:

| substituent | molecule | product | deprotonation enthalpy (kJ/mol) |
| --- | --- | --- | --- |
| trifluoromethyl | O=C(Cc1cccs1)NCC(F)(F)F | O=C(Cc1cccs1)[N-]CC(F)(F)F | 1440 |
| acetamido | CC(=O)NCNC(=O)Cc1cccs1 | CC(=O)NC[N-]C(=O)Cc1cccs1 | 1452 |
| silyl | O=C(Cc1cccs1)NC[SiH3] | O=C(Cc1cccs1)[N-]C[SiH3] | 1460 |
| fluoromethyl | O=C(Cc1cccs1)NCCF | O=C(Cc1cccs1)[N-]CCF | 1467 |
| 2-furyl | O=C(Cc1cccs1)NCc1ccco1 | O=C(Cc1cccs1)[N-]Cc1ccco1 | 1469 |
| H | CNC(=O)Cc1cccs1 | C[N-]C(=O)Cc1cccs1 | 1496 |